Calculated reaction thermochemistry (isolated molecules, 298.15 K, machine-learned potential, ±4 kJ/mol)

reaction: type; ΔH (kJ/mol); ΔG (kJ/mol)
CCCNC(=O)c1cccc(N(C)C)c1 + O -> CCCN + CN(C)c1cccc(C(=O)O)c1: hydrolysis of the C(=O)-N bond; 25; 19
CCCNC(=O)c1cccc(N(C)C)c1 + ClCl -> CN(C)c1cccc(C(=O)NCCCCl)c1 + Cl: chlorination of a saturated carbon; -123; -117
CCCNC(=O)c1cccc(N(C)C)c1 + ClCl -> CCCNC(=O)c1cccc(N(C)C)c1Cl + Cl: chlorination of the aromatic ring; -101; -94
CCCNC(=O)c1cccc(N(C)C)c1 + C -> CCCNC=O + Cc1cccc(N(C)C)c1: exchange of groups with methane; 39; 25
CCCNC(=O)c1cccc(N)c1 + ClCl -> CC(Cl)CNC(=O)c1cccc(N)c1 + Cl: chlorination of a saturated carbon; -138; -134
CCCNC(=O)c1cccc(N)c1 + ClCl -> Nc1cccc(C(=O)NCCCCl)c1 + Cl: chlorination of a saturated carbon; -121; -118
CCCNC(=O)c1cccc(N)c1 + ClCl -> CCCNC(=O)c1cc(N)cc(Cl)c1 + Cl: chlorination of the aromatic ring; -123; -122
CCCNC(=O)c1cccc(N)c1 + O -> CCCN + Nc1cccc(C(=O)O)c1: hydrolysis of the C(=O)-N bond; 26; 18
CCCNC(=O)c1cccc(NC(C)=O)c1 + O[N+](=O)[O-] -> CCCNC(=O)c1ccc([N+](=O)[O-])c(NC(C)=O)c1 + O: nitration of the aromatic ring with nitric acid; -126; -117
CCCNC(=O)c1cccc(NC(C)=O)c1 + ClCl -> CCC(Cl)NC(=O)c1cccc(NC(C)=O)c1 + Cl: chlorination of a saturated carbon; -132; -129
CCCNC(=O)c1cccc(NC(C)=O)c1 + C -> CC + CCCNC(=O)c1cccc(NC=O)c1: exchange of groups with methane; 37; 35
CCCNC(=O)c1cccc(NC(C)=O)c1 + O[N+](=O)[O-] -> CCCNC(=O)c1cccc(NC(C)=O)c1[N+](=O)[O-] + O: nitration of the aromatic ring with nitric acid; -106; -98
CCCNC(=O)c1cccc(OC)c1 + O -> CCCN + COc1cccc(C(=O)O)c1: hydrolysis of the C(=O)-N bond; 26; 19
CCCNC(=O)c1cccc(OC)c1 + ClCl -> CCC(Cl)NC(=O)c1cccc(OC)c1 + Cl: chlorination of a saturated carbon; -129; -126
CCCNC(=O)c1cccc(OC)c1 + C -> CCC + CNC(=O)c1cccc(OC)c1: exchange of groups with methane; 20; 10
CCCNC(=O)c1cccc(OC)c1 + O[N+](=O)[O-] -> CCCNC(=O)c1cccc(OC)c1[N+](=O)[O-] + O: nitration of the aromatic ring with nitric acid; -96; -90
CCCNC(=O)c1cccc(S(C)(=O)=O)c1 + O -> CCCN + CS(=O)(=O)c1cccc(C(=O)O)c1: hydrolysis of the C(=O)-N bond; 30; 23
CCCNC(=O)c1cccc(S(C)(=O)=O)c1 + C -> CCC + CNC(=O)c1cccc(S(C)(=O)=O)c1: exchange of groups with methane; 20; 9
CCCNC(=O)c1cccc(S(C)(=O)=O)c1 + ClCl -> CCCNC(=O)c1cc(S(C)(=O)=O)ccc1Cl + Cl: chlorination of the aromatic ring; -108; -106
CCCNC(=O)c1cccc(S(C)(=O)=O)c1 + ClCl -> CCCNC(=O)c1cc(Cl)cc(S(C)(=O)=O)c1 + Cl: chlorination of the aromatic ring; -117; -116
CCCNC(=O)c1cccc(S)c1 + C -> CCC + CNC(=O)c1cccc(S)c1: exchange of groups with methane; 20; 11
CCCNC(=O)c1cccc(S)c1 + O[N+](=O)[O-] -> CCCNC(=O)c1cccc(S)c1[N+](=O)[O-] + O: nitration of the aromatic ring with nitric acid; -100; -90
CCCNC(=O)c1cccc(S)c1 + O -> CCCN + O=C(O)c1cccc(S)c1: hydrolysis of the C(=O)-N bond; 26; 20
CCCNC(=O)c1cccc(S)c1 + O[N+](=O)[O-] -> CCCNC(=O)c1cc(S)cc([N+](=O)[O-])c1 + O: nitration of the aromatic ring with nitric acid; -124; -117
CCCNC(=O)c1cccc(SC)c1 + O -> CCCN + CSc1cccc(C(=O)O)c1: hydrolysis of the C(=O)-N bond; 26; 18
CCCNC(=O)c1cccc(SC)c1 + C -> CCC + CNC(=O)c1cccc(SC)c1: exchange of groups with methane; 20; 10
CCCNC(=O)c1cccc(SC)c1 + ClCl -> CCCNC(=O)c1cccc(SCCl)c1 + Cl: chlorination of a saturated carbon; -111; -107
CCCNC(=O)c1cccc(SC)c1 + O[N+](=O)[O-] -> CCCNC(=O)c1cc(SC)cc([N+](=O)[O-])c1 + O: nitration of the aromatic ring with nitric acid; -126; -120
CCCNC(=O)c1cccc([N+](=O)[O-])c1 + O[N+](=O)[O-] -> CCCNC(=O)c1ccc([N+](=O)[O-])c([N+](=O)[O-])c1 + O: nitration of the aromatic ring with nitric acid; -77; -70
CCCNC(=O)c1cccc([N+](=O)[O-])c1 + O -> CCCN + O=C(O)c1cccc([N+](=O)[O-])c1: hydrolysis of the C(=O)-N bond; 29; 23
CCCNC(=O)c1cccc([N+](=O)[O-])c1 + 3 [H][H] -> CCCNC(=O)c1cccc(N)c1 + 2 O: reduction of the nitro group with hydrogen; -461; -447
CCCNC(=O)c1cccc([N+](=O)[O-])c1 + ClCl -> CC(Cl)CNC(=O)c1cccc([N+](=O)[O-])c1 + Cl: chlorination of a saturated carbon; -137; -131